Tautomers (computed, isolated molecules, 298.15 K, ±0.5 kcal/mol):

| tautomer A | tautomer B | ΔH (A to B) (kcal/mol) | ΔG (A to B) (kcal/mol) | B at equilibrium (%) |
| --- | --- | --- | --- | --- |
| CCC1=NC(C(=O)OC)C=C1 | CCc1ccc(C(=O)OC)[nH]1 | -21.1 | -20.9 | >99 |
| CCC1=NC(=C(O)OC)C=C1 | CCc1ccc(C(=O)OC)[nH]1 | -26.0 | -26.0 | >99 |
| CC=C1C=CC(C(=O)OC)N1 | CCc1ccc(C(=O)OC)[nH]1 | -24.1 | -23.7 | >99 |
| CC=c1ccc(=C(O)OC)[nH]1 | CCc1ccc(C(=O)OC)[nH]1 | -45.0 | -43.9 | >99 |
| COC(=O)C=C(O)OCN | COC(=O)CC(=O)OCN | -8.2 | -9.3 | >99 |
| COC(O)=CC(=O)OCN | COC(=O)CC(=O)OCN | -12.2 | -12.4 | >99 |
| N#CCCC(Cl)=C(O)O | N#CCCC(Cl)C(=O)O | -20.2 | -19.9 | >99 |
| CSC1CCC(O)=C(Cl)C1 | CSC1CCC(=O)C(Cl)C1 | -5.0 | -5.1 | >99 |
| CSC1CC=C(O)C(Cl)C1 | CSC1CCC(=O)C(Cl)C1 | -7.9 | -7.8 | >99 |